Electron affinities of radicals (calculated, isolated molecules, 298.15 K, ±0.5 kcal/mol)

radical: anion; electron affinity (kcal/mol)
[CH2]C(=O)CC1=NCCO1: [CH2-]C(=O)CC1=NCCO1; 46.0
[CH2]C(=O)C1=NCCO1: [CH2-]C(=O)C1=NCCO1; 47.7
[CH2]C(=O)OC1=NCCO1: [CH2-]C(=O)OC1=NCCO1; 53.4
CC(=O)[CH]C1=NCCO1: CC(=O)[CH-]C1=NCCO1; 54.5